Calculated conformers (gas phase, atoms numbered as in the SMILES, hydrogens last, from a machine-learned potential, ±0.1 kcal/mol)

CC(C)CC1CCCCC1

conformer: shape | energy above the lowest (kcal/mol)
- 1: C1-C2-C4-C5 58°; C2-C4-C5-C6 58°; C4 on C5 equatorial | 0.00
- 2: C1-C2-C4-C5 -177°; C2-C4-C5-C6 138°; C4 on C5 equatorial | 1.87
- 3: C1-C2-C4-C5 -143°; C2-C4-C5-C6 -57°; C4 on C5 equatorial | 2.83
- 4: C1-C2-C4-C5 -62°; C2-C4-C5-C6 84°; C4 on C5 equatorial | 2.99

CC(C)c1cccc2cc(N(C)C)[nH]c12

- 1: C1-C2-C4-C5 117°; C9-C10-N11-C12 3° | 0.00
- 2: C1-C2-C4-C5 -67°; C9-C10-N11-C12 130° | 0.08

C=CCC(=N)C=O

- 1: C1-C2-C3-C4 -109°; C2-C3-C4-N5 17°; C3-C4-C6-O7 2° | 0.00
- 2: C1-C2-C3-C4 109°; C2-C3-C4-N5 96°; C3-C4-C6-O7 -6° | 1.42
- 3: C1-C2-C3-C4 -13°; C2-C3-C4-N5 92°; C3-C4-C6-O7 -5° | 1.65
- 4: C1-C2-C3-C4 -115°; C2-C3-C4-N5 -108°; C3-C4-C6-O7 -178° | 2.57
- 5: C1-C2-C3-C4 -18°; C2-C3-C4-N5 112°; C3-C4-C6-O7 177° | 2.77

CC[C@@H]1NCC[C@@H](CCc2cc(F)c[nH]2)S1

- 1: C1-C2-C3-N4 -53°; C6-C7-C8-C9 -179°; C7-C8-C9-C10 52°; C8-C9-C10-C11 89°; C2 on C3 axial; C8 on C7 equatorial | 0.00
- 2: C1-C2-C3-N4 60°; C6-C7-C8-C9 -173°; C7-C8-C9-C10 -110°; C8-C9-C10-C11 -106°; C2 on C3 equatorial; C8 on C7 axial | 2.19
- 3: C1-C2-C3-N4 -67°; C6-C7-C8-C9 77°; C7-C8-C9-C10 -54°; C8-C9-C10-C11 -80° | 2.23
- 4: C1-C2-C3-N4 179°; C6-C7-C8-C9 177°; C7-C8-C9-C10 55°; C8-C9-C10-C11 96° | 2.30
- 5: C1-C2-C3-N4 63°; C6-C7-C8-C9 -63°; C7-C8-C9-C10 -54°; C8-C9-C10-C11 115° | 3.52